Bond dissociation enthalpies, calculated (isolated molecules, 298.15 K, from a machine-learned potential, ±2 kJ/mol)

**CC(=O)OC1CCC(C(N)=O)C1**

bond: radicals formed | bond dissociation enthalpy (kJ/mol)
C-C: methyl radical, [CH3] + NC(=O)C1CCC(O[C]=O)C1 | 391
C-O: acetyl radical, C[C]=O + NC(=O)C1CCC([O])C1 | 415
C-O: CC([O])=O + NC(=O)C1C[CH]CC1 | 373
C-C: CC(=O)OC1C[CH]CC1 + N[C]=O | 354
C-N: CC(=O)OC1CCC([C]=O)C1 + amino radical, [NH2] | 411
C-H: [CH2]C(=O)OC1CCC(C(N)=O)C1 + hydrogen atom, [H] | 412
C-H: CC(=O)O[C]1CCC(C(N)=O)C1 + hydrogen atom, [H] | 415
C-H: CC(=O)OC1[CH]CC(C(N)=O)C1 + hydrogen atom, [H] | 408
C-H: CC(=O)OC1C[CH]C(C(N)=O)C1 + hydrogen atom, [H] | 408
C-H: CC(=O)OC1CC[C](C(N)=O)C1 + hydrogen atom, [H] | 378
N-H: CC(=O)OC1CCC(C([NH])=O)C1 + hydrogen atom, [H] | 469
C-H: CC(=O)OC1[CH]C(C(N)=O)CC1 + hydrogen atom, [H] | 410

**CC(=O)OC1CCC(CO)C1**

C-C: methyl radical, [CH3] + O=[C]OC1CCC(CO)C1 | 392
C-O: acetyl radical, C[C]=O + [O]C1CCC(CO)C1 | 416
C-O: CC([O])=O + OCC1C[CH]CC1 | 373
C-C: CC(=O)OC1C[CH]CC1 + [CH2]O | 353
C-O: [CH2]C1CCC(OC(C)=O)C1 + hydroxyl radical, [OH] | 397
C-H: [CH2]C(=O)OC1CCC(CO)C1 + hydrogen atom, [H] | 414
C-H: CC(=O)O[C]1CCC(CO)C1 + hydrogen atom, [H] | 414
C-H: CC(=O)OC1[CH]CC(CO)C1 + hydrogen atom, [H] | 410
C-H: CC(=O)OC1C[CH]C(CO)C1 + hydrogen atom, [H] | 405
C-H: CC(=O)OC1CC[C](CO)C1 + hydrogen atom, [H] | 405
C-H: CC(=O)OC1CCC([CH]O)C1 + hydrogen atom, [H] | 395
O-H: CC(=O)OC1CCC(C[O])C1 + hydrogen atom, [H] | 441
C-H: CC(=O)OC1[CH]C(CO)CC1 + hydrogen atom, [H] | 411

**CC(=O)OC1CCC(Cc2ccccc2)C1**

C-C: methyl radical, [CH3] + O=[C]OC1CCC(Cc2ccccc2)C1 | 392
C-O: acetyl radical, C[C]=O + [O]C1CCC(Cc2ccccc2)C1 | 417
C-O: CC([O])=O + [CH]1CCC(Cc2ccccc2)C1 | 368
C-C: CC(=O)OC1C[CH]CC1 + benzyl radical, [CH2]c1ccccc1 | 313
C-C: [CH2]C1CCC(OC(C)=O)C1 + phenyl radical, [c]1ccccc1 | 431
C-H: [CH2]C(=O)OC1CCC(Cc2ccccc2)C1 + hydrogen atom, [H] | 412
C-H: CC(=O)O[C]1CCC(Cc2ccccc2)C1 + hydrogen atom, [H] | 408
C-H: CC(=O)OC1[CH]CC(Cc2ccccc2)C1 + hydrogen atom, [H] | 406
C-H: CC(=O)OC1C[CH]C(Cc2ccccc2)C1 + hydrogen atom, [H] | 406
C-H: CC(=O)OC1CC[C](Cc2ccccc2)C1 + hydrogen atom, [H] | 400
C-H: CC(=O)OC1CCC([CH]c2ccccc2)C1 + hydrogen atom, [H] | 369
C-H: CC(=O)OC1CCC(Cc2[c]cccc2)C1 + hydrogen atom, [H] | 471
C-H: CC(=O)OC1CCC(Cc2c[c]ccc2)C1 + hydrogen atom, [H] | 471
C-H: CC(=O)OC1CCC(Cc2cc[c]cc2)C1 + hydrogen atom, [H] | 473
C-H: CC(=O)OC1[CH]C(Cc2ccccc2)CC1 + hydrogen atom, [H] | 407

**CC(=O)OC1CCC(F)C1**

C-C: methyl radical, [CH3] + O=[C]OC1CCC(F)C1 | 393
C-O: acetyl radical, C[C]=O + [O]C1CCC(F)C1 | 418
C-O: CC([O])=O + FC1C[CH]CC1 | 369
C-F: CC(=O)OC1C[CH]CC1 + fluorine atom, [F] | 473
C-H: [CH2]C(=O)OC1CCC(F)C1 + hydrogen atom, [H] | 412
C-H: CC(=O)O[C]1CCC(F)C1 + hydrogen atom, [H] | 410
C-H: CC(=O)OC1[CH]CC(F)C1 + hydrogen atom, [H] | 413
C-H: CC(=O)OC1C[CH]C(F)C1 + hydrogen atom, [H] | 414
C-H: CC(=O)OC1CC[C](F)C1 + hydrogen atom, [H] | 414
C-H: CC(=O)OC1[CH]C(F)CC1 + hydrogen atom, [H] | 415

**CC(=O)OC1CCC(S(C)(=O)=O)C1**

C-C: methyl radical, [CH3] + CS(=O)(=O)C1CCC(O[C]=O)C1 | 395
C-O: acetyl radical, C[C]=O + CS(=O)(=O)C1CCC([O])C1 | 421
C-O: CC([O])=O + CS(=O)(=O)C1C[CH]CC1 | 376
C-S: CC(=O)OC1C[CH]CC1 + C[S](=O)=O | 298
C-S: CC(=O)OC1CCC([S](=O)=O)C1 + methyl radical, [CH3] | 301
C-H: [CH2]C(=O)OC1CCC(S(C)(=O)=O)C1 + hydrogen atom, [H] | 413
C-H: CC(=O)O[C]1CCC(S(C)(=O)=O)C1 + hydrogen atom, [H] | 417
C-H: CC(=O)OC1[CH]CC(S(C)(=O)=O)C1 + hydrogen atom, [H] | 413
C-H: CC(=O)OC1C[CH]C(S(C)(=O)=O)C1 + hydrogen atom, [H] | 411
C-H: CC(=O)OC1CC[C](S(C)(=O)=O)C1 + hydrogen atom, [H] | 408
C-H: [CH2]S(=O)(=O)C1CCC(OC(C)=O)C1 + hydrogen atom, [H] | 438
C-H: CC(=O)OC1[CH]C(S(C)(=O)=O)CC1 + hydrogen atom, [H] | 409

**CC(C)(C)C1CCC(Br)C1**

C-C: methyl radical, [CH3] + C[C](C)C1CCC(Br)C1 | 363
C-C: tert-butyl radical, C[C](C)C + BrC1C[CH]CC1 | 346
C-Br: CC(C)(C)C1C[CH]CC1 + bromine atom, [Br] | 292
C-H: [CH2]C(C)(C)C1CCC(Br)C1 + hydrogen atom, [H] | 425
C-H: CC(C)(C)[C]1CCC(Br)C1 + hydrogen atom, [H] | 395
C-H: CC(C)(C)C1[CH]CC(Br)C1 + hydrogen atom, [H] | 404
C-H: CC(C)(C)C1C[CH]C(Br)C1 + hydrogen atom, [H] | 392
C-H: CC(C)(C)C1CC[C](Br)C1 + hydrogen atom, [H] | 403
C-H: CC(C)(C)C1[CH]C(Br)CC1 + hydrogen atom, [H] | 389

**CC(C)(C)C1CCC(C(F)(F)F)C1**

C-C: methyl radical, [CH3] + C[C](C)C1CCC(C(F)(F)F)C1 | 362
C-C: tert-butyl radical, C[C](C)C + FC(F)(F)C1C[CH]CC1 | 345
C-C: CC(C)(C)C1C[CH]CC1 + F[C](F)F | 414
C-F: CC(C)(C)C1CCC([C](F)F)C1 + fluorine atom, [F] | 535
C-H: [CH2]C(C)(C)C1CCC(C(F)(F)F)C1 + hydrogen atom, [H] | 428
C-H: CC(C)(C)[C]1CCC(C(F)(F)F)C1 + hydrogen atom, [H] | 396
C-H: CC(C)(C)C1[CH]CC(C(F)(F)F)C1 + hydrogen atom, [H] | 403
C-H: CC(C)(C)C1C[CH]C(C(F)(F)F)C1 + hydrogen atom, [H] | 407
C-H: CC(C)(C)C1CC[C](C(F)(F)F)C1 + hydrogen atom, [H] | 407
C-H: CC(C)(C)C1[CH]C(C(F)(F)F)CC1 + hydrogen atom, [H] | 405

**CC(C)(C)C1CCC(C(N)=O)C1**

C-C: methyl radical, [CH3] + C[C](C)C1CCC(C(N)=O)C1 | 364
C-C: tert-butyl radical, C[C](C)C + NC(=O)C1C[CH]CC1 | 347
C-C: CC(C)(C)C1C[CH]CC1 + N[C]=O | 353
C-N: CC(C)(C)C1CCC([C]=O)C1 + amino radical, [NH2] | 411
C-H: [CH2]C(C)(C)C1CCC(C(N)=O)C1 + hydrogen atom, [H] | 429
C-H: CC(C)(C)[C]1CCC(C(N)=O)C1 + hydrogen atom, [H] | 396
C-H: CC(C)(C)C1[CH]CC(C(N)=O)C1 + hydrogen atom, [H] | 402
C-H: CC(C)(C)C1C[CH]C(C(N)=O)C1 + hydrogen atom, [H] | 405
C-H: CC(C)(C)C1CC[C](C(N)=O)C1 + hydrogen atom, [H] | 375
N-H: CC(C)(C)C1CCC(C([NH])=O)C1 + hydrogen atom, [H] | 467
C-H: CC(C)(C)C1[CH]C(C(N)=O)CC1 + hydrogen atom, [H] | 402